Enthalpies of isomers of C7H14O2 (calculated, isolated molecules, 298.15 K, from a machine-learned potential, ±0.018 eV):

isomer,enthalpy above the lowest of these (eV)
CC(=O)[C@@H](O)C(C)(C)C,0.000
CO[C@@H]1CCC[C@@H](C)O1,0.416
CO[C@@H]1CC[C@H](CO)C1,0.692
CO[C@@](C)(O)C1CCC1,1.075
COC[C@@H](O)CC1CC1,1.611